## Computed conformers of C[C@H]1[C@H](N(C)[C@H]2CCC[C@](CO)(NCCO)C2)C1([N+](=O)[O-])[N+](=O)[O-] (gas phase, atoms numbered as in the SMILES, hydrogens last, ±0.1 kcal/mol)

conformer: shape, ΔE (kcal/mol)
- 1: C2-C3-N4-C5 -160°; C3-N4-C6-C7 71°; C9-C10-C11-O12 -52°; C10-C11-O12-H42 79°; C9-C10-N13-C14 62°; N4 on C6 equatorial; C11 on C10 equatorial; N13 on C10 axial; hydrogen bond O16-H···N13 2.25 Å, 0.00
- 2: C2-C3-N4-C5 76°; C3-N4-C6-C7 156°; C9-C10-C11-O12 179°; C10-C11-O12-H42 42°; C9-C10-N13-C14 43°; hydrogen bond O12-H···N13 2.23 Å, 1.21
- 3: C2-C3-N4-C5 63°; C3-N4-C6-C7 53°; C9-C10-C11-O12 175°; C10-C11-O12-H42 -79°; C9-C10-N13-C14 -165°; N4 on C6 equatorial; C11 on C10 equatorial; N13 on C10 axial, 1.75
- 4: C2-C3-N4-C5 6°; C3-N4-C6-C7 -172°; C9-C10-C11-O12 176°; C10-C11-O12-H42 69°; C9-C10-N13-C14 64°; hydrogen bond O16-H···O20 2.22 Å, 2.81
- 5: C2-C3-N4-C5 -153°; C3-N4-C6-C7 174°; C9-C10-C11-O12 177°; C10-C11-O12-H42 176°; C9-C10-N13-C14 -75°; hydrogen bond N13-H···O12 2.26 Å, 3.31